**Calculated deprotonation enthalpies (gas phase, 298.15 K, machine-learned potential, ±0.4 kcal/mol)**

N=C(CS)C(F)F

ion formed       atom  deprotonation enthalpy (kcal/mol)
N=C(C[S-])C(F)F  S     338.2

CSCC(=O)O

ion formed     atom  deprotonation enthalpy (kcal/mol)
CSCC(=O)[O-]   O     339.8
CS[CH-]C(=O)O  C     355.3